## Geometry and vibrations (calculated, gas phase, Å, at the energy minimum)

### COC(=O)c1ccc2cc3nn[nH]c3c(CN)c2c1C, C14H14N4O2

34
COC(=O)c1ccc2cc3nn[nH]c3c(CN)c2c1C C14H14N4O2
C -4.1483 1.7078 3.1790
O -3.5426 0.9594 2.1201
C -2.2024 1.0681 2.0668
O -1.5774 1.7529 2.8407
C -1.6177 0.2317 0.9824
C -2.3764 -0.8797 0.5207
C -1.9093 -1.6352 -0.5037
C -0.6239 -1.3974 -1.0680
C -0.2034 -2.2142 -2.1260
C 1.0657 -2.0164 -2.6197
N 1.7507 -2.6667 -3.6308
N 2.9447 -2.1851 -3.6717
N 3.0792 -1.2298 -2.7306
C 1.9232 -1.0748 -2.0232
C 1.5655 -0.2453 -0.9653
C 2.6360 0.6062 -0.3136
N 3.9596 -0.0190 -0.4480
C 0.2137 -0.3522 -0.5251
C -0.3837 0.5459 0.4441
C 0.2355 1.8925 0.7372
H -5.2136 1.5303 3.0880
H -3.7804 1.3644 4.1425
H -3.9230 2.7654 3.0705
H -3.3388 -1.0780 0.9649
H -2.4991 -2.4482 -0.9051
H -0.8520 -2.9841 -2.5190
H 3.9696 -0.8144 -2.5144
H 2.3740 0.7779 0.7275
H 2.6987 1.5819 -0.7990
H 4.6529 0.5899 -0.0332
H 3.9823 -0.8815 0.0835
H -0.5426 2.6292 0.9084
H 0.8259 2.2261 -0.1102
H 0.8573 1.8925 1.6306

Frequencies (harmonic, cm-1): 35, 51, 80, 116, 121, 141, 173, 174, 194, 226, 246, 266, 271, 289, 302, 314, 349, 360, 384, 399, 427, 472, 490, 544, 552, 564, 585, 597, 617, 668, 728, 747, 760, 780, 799, 820, 828, 842, 895, 904, 927, 971, 982, 1005, 1010, 1043, 1052, 1060, 1073, 1096, 1115, 1159, 1184, 1186, 1187, 1202, 1224, 1262, 1271, 1297, 1305, 1344, 1356, 1378, 1393, 1416, 1420, 1438, 1456, 1476, 1486, 1496, 1502, 1506, 1508, 1527, 1542, 1627, 1655, 1658, 1669, 1769, 3041, 3064, 3065, 3106, 3139, 3146, 3160, 3178, 3185, 3203, 3229, 3490, 3578, 3638
Zero-point energy: 709.2 kJ/mol
Entropy at 298.15 K (vibrations below 60 cm^-1 counted as 60): 543.5 J/(mol K)
Rotational constants (GHz): 0.821, 0.195, 0.161

### CC[C@H]1CC[C@H]2CC[C@@]2(Cc2cccc([C@@H](C)C(F)(F)F)c2)N1, C19H26F3N

49
CC[C@H]1CC[C@H]2CC[C@@]2(Cc2cccc([C@@H](C)C(F)(F)F)c2)N1 C19H26F3N
C -2.1551 1.6251 -1.2490
C -1.6475 0.5520 -2.2016
C -0.3782 -0.1395 -1.7256
C -0.0090 -1.3199 -2.6172
C 1.2248 -2.0293 -2.0714
C 2.3625 -1.0584 -1.8137
C 3.0448 -0.3564 -3.0097
C 3.1095 0.9332 -2.1638
C 2.0171 0.3542 -1.2379
C 2.2524 0.5957 0.2528
C 1.2425 -0.0561 1.1530
C 1.3794 -1.3899 1.5347
C 0.4021 -2.0083 2.3064
C -0.7239 -1.3013 2.7104
C -0.8718 0.0392 2.3529
C -2.0823 0.8404 2.7769
C -3.4059 0.1281 2.5098
C -1.9863 1.2395 4.2360
F -3.0032 2.0419 4.5867
F -2.0240 0.1829 5.0592
F -0.8571 1.9049 4.4967
C 0.1173 0.6458 1.5828
N 0.7014 0.8520 -1.6488
H -2.3868 1.1914 -0.2752
H -1.4029 2.3969 -1.0987
H -3.0611 2.0931 -1.6325
H -1.4562 0.9886 -3.1882
H -2.4178 -0.2083 -2.3482
H -0.5483 -0.5184 -0.7129
H 0.1685 -0.9521 -3.6334
H -0.8456 -2.0197 -2.6733
H 1.5592 -2.8120 -2.7568
H 0.9520 -2.5209 -1.1337
H 3.1264 -1.5237 -1.1864
H 2.3728 -0.2543 -3.8612
H 3.9861 -0.7761 -3.3568
H 2.8792 1.8841 -2.6449
H 4.0595 1.0242 -1.6386
H 3.2521 0.2325 0.5030
H 2.2413 1.6760 0.4117
H 2.2536 -1.9479 1.2230
H 0.5192 -3.0428 2.5982
H -1.4737 -1.7903 3.3160
H -2.0690 1.7865 2.2324
H -3.4854 -0.7863 3.0938
H -3.4687 -0.1352 1.4561
H -4.2485 0.7687 2.7606
H 0.0029 1.6814 1.2863
H 0.7817 1.2890 -2.5600

Frequencies (harmonic, cm-1): 20, 28, 46, 56, 65, 83, 97, 108, 134, 173, 190, 202, 219, 221, 223, 249, 256, 268, 278, 317, 322, 351, 381, 403, 419, 433, 440, 468, 476, 492, 528, 542, 582, 600, 620, 632, 663, 686, 703, 723, 748, 770, 789, 800, 815, 831, 857, 895, 907, 913, 923, 928, 944, 944, 953, 965, 994, 1001, 1008, 1020, 1034, 1045, 1060, 1068, 1082, 1102, 1104, 1115, 1130, 1142, 1162, 1167, 1175, 1187, 1194, 1198, 1204, 1219, 1229, 1244, 1262, 1266, 1270, 1283, 1296, 1299, 1312, 1324, 1334, 1346, 1346, 1360, 1363, 1377, 1386, 1389, 1391, 1406, 1410, 1421, 1477, 1479, 1481, 1484, 1487, 1493, 1497, 1504, 1506, 1512, 1515, 1518, 1528, 1636, 1656, 3006, 3009, 3020, 3029, 3034, 3038, 3044, 3052, 3056, 3058, 3063, 3066, 3066, 3073, 3081, 3106, 3108, 3126, 3128, 3138, 3140, 3168, 3170, 3187, 3203, 3496
Zero-point energy: 1105.6 kJ/mol
Entropy at 298.15 K (vibrations below 60 cm^-1 counted as 60): 636.5 J/(mol K)
Rotational constants (GHz): 0.497, 0.147, 0.136

### CC[C@H]1CC[C@@H]2CC[C@]2(Cc2cccc([C@@H](C)C(F)(F)F)c2)N1, C19H26F3N

49
CC[C@H]1CC[C@@H]2CC[C@]2(Cc2cccc([C@@H](C)C(F)(F)F)c2)N1 C19H26F3N
C 4.6844 -0.3735 -1.1398
C 3.5484 -1.3690 -0.9531
C 2.2864 -1.0005 -1.7190
C 1.2210 -2.0891 -1.6313
C 0.0314 -1.7093 -2.5021
C -0.5856 -0.3753 -2.0797
C -0.9742 0.4926 -3.2990
C 0.4157 1.1681 -3.2058
C 0.4968 0.6985 -1.7348
C -0.0468 1.8139 -0.8293
C -0.2805 1.4094 0.5999
C 0.7265 1.5364 1.5576
C 0.5115 1.1313 2.8706
C -0.7141 0.5990 3.2500
C -1.7414 0.4787 2.3141
C -3.0965 -0.0738 2.6946
C -3.0216 -1.3840 3.4739
C -3.9036 0.9527 3.4647
F -5.1475 0.5103 3.7024
F -3.3605 1.2451 4.6533
F -4.0205 2.0999 2.7888
C -1.5109 0.8881 1.0035
N 1.7908 0.2869 -1.2290
H 5.5687 -0.6785 -0.5818
H 4.9600 -0.3009 -2.1925
H 4.3893 0.6191 -0.8077
H 3.2954 -1.4561 0.1092
H 3.8672 -2.3626 -1.2751
H 2.5532 -0.8718 -2.7752
H 0.9153 -2.2023 -0.5853
H 1.6372 -3.0451 -1.9565
H 0.3840 -1.6344 -3.5353
H -0.7341 -2.4868 -2.4937
H -1.3436 -0.5399 -1.3130
H -1.7841 1.1876 -3.0857
H -1.2051 -0.0452 -4.2164
H 0.4841 2.2415 -3.3786
H 1.1507 0.6606 -3.8282
H -0.9798 2.1835 -1.2563
H 0.6762 2.6316 -0.8652
H 1.6783 1.9684 1.2746
H 1.2988 1.2398 3.6035
H -0.8728 0.2992 4.2759
H -3.6663 -0.2360 1.7780
H -2.5113 -1.2471 4.4247
H -4.0175 -1.7729 3.6735
H -2.4686 -2.1186 2.8932
H -2.3155 0.8163 0.2811
H 1.7312 0.2142 -0.2178

Frequencies (harmonic, cm-1): 17, 18, 38, 52, 60, 76, 101, 105, 146, 151, 193, 204, 220, 224, 242, 246, 260, 280, 292, 317, 327, 343, 379, 398, 416, 438, 454, 461, 490, 493, 528, 537, 575, 586, 631, 653, 685, 690, 723, 730, 769, 776, 792, 806, 820, 832, 863, 878, 893, 910, 918, 935, 938, 941, 957, 984, 993, 1001, 1008, 1019, 1019, 1048, 1060, 1064, 1069, 1094, 1103, 1119, 1132, 1154, 1164, 1172, 1185, 1188, 1193, 1197, 1205, 1219, 1230, 1246, 1255, 1267, 1272, 1272, 1290, 1296, 1308, 1321, 1326, 1344, 1347, 1360, 1368, 1369, 1378, 1387, 1391, 1406, 1415, 1422, 1478, 1481, 1482, 1487, 1488, 1501, 1501, 1505, 1509, 1515, 1516, 1525, 1527, 1635, 1656, 2992, 3006, 3014, 3018, 3040, 3042, 3057, 3059, 3061, 3062, 3068, 3069, 3071, 3078, 3095, 3109, 3114, 3128, 3132, 3141, 3143, 3162, 3170, 3190, 3205, 3476
Zero-point energy: 1106.4 kJ/mol
Entropy at 298.15 K (vibrations below 60 cm^-1 counted as 60): 637.4 J/(mol K)
Rotational constants (GHz): 0.475, 0.127, 0.118